Calculated geometry (isolated molecules, Å, at the energy minimum):

FC(F)[C@@H]1CCNC1, C5H9F2N:

17
C5H9F2N
C 1.4703 0.6049 0.6352
H 0.2617 1.2981 2.1627
H 1.7530 1.6118 0.2997
C -0.8011 0.9006 0.4388
N 0.2393 0.6117 1.4210
H 2.2968 0.1875 1.2062
H 1.6080 0.0360 -1.4743
F -2.5155 -1.1841 -0.6888
C 1.0808 -0.2552 -0.5697
C -1.1740 -1.3672 -0.5334
C -0.4478 -0.0607 -0.7022
H -0.7354 0.3406 -1.6728
H 1.3117 -1.3021 -0.3788
F -0.7900 -2.2497 -1.4973
H -1.7945 0.7260 0.8478
H -0.7563 1.9324 0.0672
H -1.0071 -1.8304 0.4387

Rotational constants (GHz): 3.811, 1.471, 1.181

FC(F)[C@@H]1CCN[C@@H]2CC[C@@H](OC(F)(F)F)[C@H]21, C10H14F5NO:

31
C10H14F5NO
C -1.5218 0.7761 2.2587
H -0.9834 -0.6646 -2.8236
H -2.0170 0.7198 3.2268
C 0.0419 -0.4435 0.2010
H 0.3700 1.3976 3.0675
F 2.4226 -0.8706 1.7692
H -1.7137 1.7766 1.8418
O 0.7314 0.7245 -1.7838
H -1.5990 0.8001 -0.3689
F 2.7282 1.2719 2.0850
N -2.0608 -0.2786 1.3985
H 0.5944 1.5813 0.6179
H -0.4866 -2.2593 -2.2941
C -0.7299 -1.2571 -1.9479
C -1.4565 -0.1966 0.0843
C 0.4814 -0.6041 -1.2468
C 2.1846 0.3614 1.2328
C 1.6474 0.7850 -2.7510
F 1.6999 2.0232 -3.2081
C -1.8775 -1.2602 -0.9160
F 1.3813 -0.0337 -3.7767
H -1.9344 -2.2177 -0.3966
H -3.0657 -0.1812 1.3287
F 2.8743 0.4521 -2.3163
C 0.7024 0.5998 1.0871
H 0.1551 -1.4244 0.6745
H 1.3972 -1.1834 -1.3464
C -0.0195 0.5981 2.4385
H 0.1683 -0.3498 2.9448
H -2.8457 -1.0637 -1.3733
H 2.7312 0.4211 0.2923

Rotational constants (GHz): 0.593, 0.371, 0.270